## Computed electron affinities of radicals (isolated molecules, 298.15 K, ±0.5 kcal/mol)

radical: anion, electron affinity (kcal/mol)
C#CCC(=C=O)C[NH]: C#CCC(=C=O)C[NH-], 34.7
[C]#CCC(=C=O)CN: [C-]#CCC(=C=O)CN, 77.7
[C]#CCC(=C=O)C#N: [C-]#CCC(=C=O)C#N, 79.7
[C]#CCC(=C=O)C=O: [C-]#CCC(=C=O)C=O, 80.6